Calculated isomers (gas phase, 298.15 K, from a machine-learned potential, ±0.2 kcal/mol):

**C7H7F3O4**

isomer	ΔH relative to the lowest isomer listed (kcal/mol)
COC(=O)[C@@H]1COC(=O)[C@H]1C(F)(F)F	0.0
COC(=O)[C@@H]1COC(=O)[C@@H]1C(F)(F)F	2.4

**C7H13N**

isomer	ΔH relative to the lowest isomer listed (kcal/mol)
C/C=C/C=N/C(C)C	0.0
C/C=C\C=N\C(C)C	1.9
C/C=C/C=N\C(C)C	3.7
C/C=C\C=N/C(C)C	5.8

**C10H18N2O5S**

isomer	ΔH relative to the lowest isomer listed (kcal/mol)
CC(=O)[C@@]1(O)CC[C@@H]2CN[C@@](O)(S(N)(=O)=O)C[C@@H]21	0.0
CC(=O)[C@@]1(O)CC[C@@H]2CN[C@](O)(S(N)(=O)=O)C[C@@H]21	1.7
CC(=O)[C@@]1(O)CC[C@@H]2CN[C@@](O)(S(N)(=O)=O)C[C@H]21	4.3
CC(=O)[C@@]1(O)CC[C@@H]2CN[C@](O)(S(N)(=O)=O)C[C@H]21	4.6

**C18H30N2O2**

isomer	ΔH relative to the lowest isomer listed (kcal/mol)
O=C(N[C@@H]1CCN[C@@H]2CCCC[C@H]21)[C@@]12CCCC[C@H]1CCO2	0.0
O=C(N[C@@H]1CCN[C@@H]2CCCC[C@@H]21)[C@]12CCCC[C@@H]1CCO2	6.9
O=C(N[C@@H]1CCN[C@H]2CCCC[C@@H]21)[C@@]12CCCC[C@@H]1CCO2	7.5
O=C(N[C@@H]1CCN[C@@H]2CCCC[C@@H]21)[C@@]12CCCC[C@H]1CCO2	9.3

**C7H13NO**

isomer	ΔH relative to the lowest isomer listed (kcal/mol)
CO/C(C)=N/CC1CC1	0.0
CO/C(C)=N\CC1CC1	4.3

**C9H16ClNO2**

isomer	ΔH relative to the lowest isomer listed (kcal/mol)
CCOCCO[C@@H]1N[C@@H]2C[C@@H]2[C@H]1Cl	0.0
CCOCCO[C@@H]1N[C@@H]2C[C@@H]2[C@@H]1Cl	3.0